# Tautomers, computed (gas phase, 298.15 K, machine-learned potential, ±0.7 kcal/mol)

| tautomer A | tautomer B | ΔH (A to B) (kcal/mol) | ΔG (A to B) (kcal/mol) |
| --- | --- | --- | --- |
| COC(=O)c1cccc(NC(=O)C=C(O)O)c1 | COC(=O)c1cccc(NC(=O)CC(=O)O)c1 | -8.8 | -9.8 |
| COC(=O)c1cccc(NC(O)=CC(=O)O)c1 | COC(=O)c1cccc(NC(=O)CC(=O)O)c1 | -7.9 | -8.9 |
| COC(=O)c1cccc(N=C(O)CC(=O)O)c1 | COC(=O)c1cccc(NC(=O)CC(=O)O)c1 | -12.8 | -13.2 |
| COC(=O)c1cccc(N=C(O)C=C(O)O)c1 | COC(=O)c1cccc(NC(=O)CC(=O)O)c1 | -21.0 | -22.1 |
| COC(=O)c1cccc(N=C(O)CC(C)(C)C)c1 | COC(=O)c1cccc(NC(=O)CC(C)(C)C)c1 | -10.7 | -10.9 |
| COC(=O)c1cccc(NC(O)=CC(C)(C)C)c1 | COC(=O)c1cccc(NC(=O)CC(C)(C)C)c1 | -25.3 | -25.2 |